Reaction thermochemistry, calculated (isolated molecules, 298.15 K, ±2 kJ/mol):

reaction: ΔH (kJ/mol)
- COCN + NC(O)C(=O)O → COCNC(=O)C(N)O + O: -35.1
- COCNC(=O)C(N)(O)Cl + Cl → COCNC(=O)C(N)O + ClCl: 135.5
- COCNC(C)=O + NCO → COCNC(=O)C(N)O + C: -38.8
- COCNC(=O)C(N)=O + [H][H] → COCNC(=O)C(N)O: -8.4
- CPc1ccc(N)cc1Cl + Cl → CPc1ccc(N)cc1 + ClCl: 124.1
- Nc1ccc(PCCl)cc1 + Cl → CPc1ccc(N)cc1 + ClCl: 112.3
- CPc1ccc(N)c([N+](=O)[O-])c1 + O → CPc1ccc(N)cc1 + O[N+](=O)[O-]: 134.6
- CPc1ccc(N)cc1[N+](=O)[O-] + O → CPc1ccc(N)cc1 + O[N+](=O)[O-]: 115.5
- CC1C2CC12Cl + Cl → CC1C2CC12 + ClCl: 113.4
- CC1CC1C → CC1C2CC12 + [H][H]: 197.2
- CC1(Cl)C2CC21 + Cl → CC1C2CC12 + ClCl: 137.4
- CS(=O)COC(Br)CBr → C=COCS(C)=O + BrBr: 123.9
- CCOCS(C)=O → C=COCS(C)=O + [H][H]: 120.8
- CC(O)OCS(C)=O → C=COCS(C)=O + O: 99.7
- CS(=O)COCCBr → C=COCS(C)=O + Br: 60.0